Calculated geometry (isolated molecules, Å, at the energy minimum)

C=C[C@H](O/C=C/C(C)C)c1ccccc1, C14H18O:

33
C=C[C@H](O/C=C/C(C)C)c1ccccc1 C14H18O
H -1.3722 -2.2565 0.0991
H -0.6966 -1.9080 -4.1165
H -1.2933 -0.2978 1.4565
H -5.1241 0.4705 0.3161
H 2.8408 1.7608 1.5522
C 2.6308 0.7059 1.3537
H 2.4486 0.2181 3.4624
C -1.6473 0.3718 0.6623
H 3.2237 0.8605 -0.7299
H -0.8379 0.5545 -3.9260
C 3.0151 -0.1044 2.5901
C -1.1920 0.5306 -1.8124
H 2.8083 -1.1639 2.4263
C 0.3383 1.6139 1.0588
C -1.3429 -0.2575 -0.6743
H -1.2513 1.6063 -1.7217
H 0.6947 2.6170 1.2536
H -3.8994 -0.2983 -0.8370
H 3.2502 -0.7813 -0.0892
C -3.1109 0.6398 0.8805
H -0.9651 -3.3152 -2.0972
C -0.9579 -0.0632 -3.0471
C -0.8789 -1.4485 -3.1555
C -4.0949 0.2485 0.0748
O -1.0046 1.6335 0.8315
C -1.2587 -1.6422 -0.7860
C 1.1646 0.5671 1.0637
H -3.3306 1.1925 1.7861
H 4.0783 -0.0017 2.8091
H 0.8091 -0.4299 0.8325
C 3.4597 0.2631 0.1495
C -1.0303 -2.2388 -2.0218
H 4.5267 0.3526 0.3557

Rotational constants (GHz): 0.781, 0.409, 0.316

CC(=O)CC=C=CC(F)F, C7H8F2O:

18
CC(=O)CC=C=CC(F)F C7H8F2O
H -2.2508 2.6571 0.4999
C 1.5181 -2.8888 0.4718
C -1.3115 2.3199 0.0804
C -1.1338 1.0910 -0.3306
F 0.1120 3.7677 1.2412
H 0.8292 -3.4984 1.0558
C -0.3918 -1.2094 0.1645
C -0.9193 -0.1319 -0.7339
C -0.2165 3.3262 -0.0049
F -0.6354 4.4192 -0.6965
C 0.7625 -1.9767 -0.4572
H 2.0922 -2.2850 1.1755
H -1.1140 -0.3943 -1.7661
H -0.0846 -0.8043 1.1290
H 0.6822 2.9397 -0.4801
O 1.0443 -1.8659 -1.6279
H 2.1921 -3.5207 -0.0973
H -1.1747 -1.9454 0.3764

Rotational constants (GHz): 2.946, 0.445, 0.431

O=CCSSCc1ccncc1, C8H9NOS2:

21
O=CCSSCc1ccncc1 C8H9NOS2
H 2.7767 -0.6483 1.2612
C -1.2753 0.2930 0.0513
H -0.5883 -1.3715 -2.8094
S 0.3389 2.4359 0.7350
H -1.7586 -0.7430 1.8774
C 2.7520 0.6223 -0.4513
N -1.0676 -2.2904 -1.0328
H -0.7243 0.9365 -1.9321
H -1.7404 1.6440 1.6520
C -1.3899 -2.0930 0.2465
H 1.2661 -0.7268 0.3112
H 3.5419 1.3321 -0.1509
H -1.8871 2.3540 0.0349
C -1.5057 -0.8352 0.8302
C -0.9454 0.0970 -1.2872
C -0.8558 -1.1982 -1.7760
C 2.0495 -0.0723 0.6827
O 2.4748 0.4446 -1.6107
H -1.5583 -2.9842 0.8376
C -1.3122 1.6618 0.6524
S 1.4092 1.1417 1.8779

Rotational constants (GHz): 0.996, 0.615, 0.510

C=C[C@H]([SiH3])C[C@H](C=C)C(F)F, C8H14F2Si:

25
C=C[C@H]([SiH3])C[C@H](C=C)C(F)F C8H14F2Si
H 3.2608 -1.7704 -0.0869
C -0.7648 1.4494 -2.2582
H -1.5313 2.2225 -2.2915
H -3.6177 0.2021 0.8247
H 0.1244 -1.1119 -1.5576
C 1.2910 0.2534 1.3894
H -2.2799 1.4167 1.2192
C 0.8368 0.5474 2.6086
H 1.2979 1.3183 3.2086
H -0.0043 0.0161 3.0357
C -1.9779 0.2304 -0.4957
C -0.6459 0.7872 -0.9026
H -0.3655 1.5777 -0.2019
H 2.1544 -2.8291 1.7708
Si 1.9616 -2.2541 0.4259
H -0.1780 -1.2081 0.9460
F 0.4186 2.0186 -2.6158
F -1.0628 0.5284 -3.2173
C 0.4425 -0.2928 -0.9094
H -2.3774 -0.5586 -1.1241
H 1.4481 -3.2977 -0.4867
H 2.1349 0.8128 0.9932
C 0.7437 -0.8198 0.5005
C -2.6624 0.6385 0.5715
H 1.3532 0.1230 -1.3464

Rotational constants (GHz): 1.133, 0.561, 0.481

C=C[C@H]([SiH3])C[C@@H](C=C)C(F)F, C8H14F2Si:

25
C=C[C@H]([SiH3])C[C@@H](C=C)C(F)F C8H14F2Si
C -0.4135 -1.0383 -0.9257
H -1.7448 2.6449 -0.1822
C -1.3054 -2.2337 -1.1913
C 1.8270 -1.0029 -2.0388
H 0.5271 3.4413 -0.0339
C 0.1015 0.8372 0.7514
C 1.0241 -1.4429 -1.0716
Si -0.3238 2.2875 -0.3789
H 1.8701 1.4714 2.7874
F -2.6155 -1.8762 -1.1121
H -0.1204 1.9622 -1.8075
C 0.8234 1.5649 3.0466
C -0.7002 -0.4391 0.4542
H -0.4636 -1.1865 1.2150
H 1.4730 -0.3078 -2.7892
H 1.4029 -2.1328 -0.3250
H -0.6528 -0.3140 -1.7081
F -1.1044 -3.2025 -0.2561
H 1.1690 0.6327 0.6260
H -1.7687 -0.2311 0.5397
H 2.8578 -1.3201 -2.1007
H -1.1743 1.3864 2.4622
H 0.5843 1.8949 4.0468
C -0.1349 1.2827 2.1633
H -1.1379 -2.6784 -2.1714

Rotational constants (GHz): 1.170, 0.526, 0.495

O=C(O)CCNC(=O)Cc1ccco1, C9H11NO4:

25
O=C(O)CCNC(=O)Cc1ccco1 C9H11NO4
H 1.8925 1.3776 -1.0183
H -0.9579 3.2612 -1.6082
C -2.5891 -0.1952 1.2868
H 0.3416 -2.7826 1.2515
H -0.1911 0.3389 3.4493
C -0.8467 0.0204 2.6585
H 0.7653 -0.7287 -2.9288
H -3.4929 -0.1889 0.7072
H -2.7270 1.2447 2.9030
N 0.7237 -1.0679 -0.8946
C 1.4383 -1.2458 0.2430
C 0.6347 -1.7480 1.4389
O -1.0685 1.0163 -1.9080
C -0.5673 -0.9262 1.7289
C 1.3260 -0.4317 -2.0455
C -2.1688 0.4958 2.3707
H 1.8472 1.5493 -2.7601
O -0.0342 2.9836 -1.6535
O 2.6392 -1.0456 0.3142
H 1.3026 -1.7297 2.2947
H -0.2813 -1.0601 -0.8338
H 2.3459 -0.7958 -2.1344
C -0.0455 1.6498 -1.8290
O -1.6293 -1.0734 0.8804
C 1.3428 1.0823 -1.9126

Rotational constants (GHz): 0.847, 0.585, 0.412